## Calculated reaction thermochemistry (gas phase, 298.15 K, ±0.03 eV)

{"reaction": "CN(C)C1CC(C(N)=O)OC1=O + chlorine, ClCl → CN(C)C1C(=O)OC(C(N)=O)C1Cl + hydrogen chloride, Cl", "type": "chlorination of a saturated carbon", "delta_h_ev": -1.136, "delta_g_ev": -1.083}
{"reaction": "CN(C)C1CC(C(N)=O)OC1=O + chlorine, ClCl → CN(CCl)C1CC(C(N)=O)OC1=O + hydrogen chloride, Cl", "type": "chlorination of a saturated carbon", "delta_h_ev": -1.462, "delta_g_ev": -1.427}
{"reaction": "CN(C)C1CC(C(N)=O)OC1=O + water, O → CN(C)C1CC(C(=O)O)OC1=O + ammonia, N", "type": "hydrolysis of the C(=O)-N bond", "delta_h_ev": 0.187, "delta_g_ev": 0.228}
{"reaction": "CN(C)C1CC(C(N)=O)OC1=O + methane, C → CC1CC(N(C)C)C(=O)O1 + formamide, NC=O", "type": "exchange of groups with methane", "delta_h_ev": 0.304, "delta_g_ev": 0.196}
{"reaction": "CN(C)C1CC(C2CC2)OC1=O + hydrogen, [H][H] → CC(C)C1CC(N(C)C)C(=O)O1", "type": "opening of the three-membered ring with hydrogen", "delta_h_ev": -1.656, "delta_g_ev": -1.303}
{"reaction": "CN(C)C1CC(C2CC2)OC1=O + chlorine, ClCl → CN(C)C1CC(Cl)(C2CC2)OC1=O + hydrogen chloride, Cl", "type": "chlorination of a saturated carbon", "delta_h_ev": -1.435, "delta_g_ev": -1.388}
{"reaction": "CN(C)C1CC(C2CC2)OC1=O + chlorine, ClCl → CN(C)C1CC(C2CC2Cl)OC1=O + hydrogen chloride, Cl", "type": "chlorination of a saturated carbon", "delta_h_ev": -1.206, "delta_g_ev": -1.173}
{"reaction": "CN(C)C1CC(C2CC2)OC1=O + hydrogen, [H][H] → CCCC1CC(N(C)C)C(=O)O1", "type": "opening of the three-membered ring with hydrogen", "delta_h_ev": -1.581, "delta_g_ev": -1.244}
{"reaction": "CN(C)C1CC(C=O)C(=O)O1 + methane, C → formaldehyde, C=O + CC1CC(N(C)C)OC1=O", "type": "exchange of groups with methane", "delta_h_ev": 0.401, "delta_g_ev": 0.353}
{"reaction": "CN(C)C1CC(C=O)C(=O)O1 + water, O → CN(C)C1CC(C(O)O)C(=O)O1", "type": "hydration of the carbonyl group", "delta_h_ev": -0.465, "delta_g_ev": 0.055}
{"reaction": "CN(C)C1CC(C=O)C(=O)O1 + chlorine, ClCl → CN(C)C1CC(Cl)(C=O)C(=O)O1 + hydrogen chloride, Cl", "type": "chlorination of a saturated carbon", "delta_h_ev": -1.109, "delta_g_ev": -1.104}
{"reaction": "CN(C)C1CC(C=O)C(=O)O1 + hydrogen peroxide, OO → CN(C)C1CC(C(=O)O)C(=O)O1 + water, O", "type": "oxidation of the C(=O)-H group with hydrogen peroxide", "delta_h_ev": -3.828, "delta_g_ev": -3.741}
{"reaction": "CN(C)C1CC(C=O)C(=O)O1 + methanol, CO → COC(O)C1CC(N(C)C)OC1=O", "type": "addition of methanol to the carbonyl group", "delta_h_ev": -0.677, "delta_g_ev": -0.097}
{"reaction": "CN(C)C1CC(C=O)C(=O)O1 + hydrogen cyanide, C#N → CN(C)C1CC(C(O)C#N)C(=O)O1", "type": "addition of hydrogen cyanide to the carbonyl group", "delta_h_ev": -0.672, "delta_g_ev": -0.160}
{"reaction": "CN(C)C1CC(C=O)C(=O)O1 + chlorine, ClCl → CN(CCl)C1CC(C=O)C(=O)O1 + hydrogen chloride, Cl", "type": "chlorination of a saturated carbon", "delta_h_ev": -1.307, "delta_g_ev": -1.283}
{"reaction": "CN(C)C1CC(C=O)C(=O)O1 + hydrogen, [H][H] → CN(C)C1CC(CO)C(=O)O1", "type": "hydrogenation of the C=O bond", "delta_h_ev": -0.870, "delta_g_ev": -0.467}
{"reaction": "CN(C)C1CC(C=O)OC1=O + water, O → CN(C)C1CC(C(O)O)OC1=O", "type": "hydration of the carbonyl group", "delta_h_ev": -0.443, "delta_g_ev": 0.047}
{"reaction": "CN(C)C1CC(C=O)OC1=O + hydrogen cyanide, C#N → CN(C)C1CC(C(O)C#N)OC1=O", "type": "addition of hydrogen cyanide to the carbonyl group", "delta_h_ev": -0.606, "delta_g_ev": -0.143}
{"reaction": "CN(C)C1CC(C=O)OC1=O + methanol, CO → COC(O)C1CC(N(C)C)C(=O)O1", "type": "addition of methanol to the carbonyl group", "delta_h_ev": -0.596, "delta_g_ev": -0.050}
{"reaction": "CN(C)C1CC(C=O)OC1=O + hydrogen, [H][H] → CN(C)C1CC(CO)OC1=O", "type": "hydrogenation of the C=O bond", "delta_h_ev": -0.888, "delta_g_ev": -0.528}
{"reaction": "CN(C)C1CC(C=O)OC1=O + chlorine, ClCl → CN(C)C1(Cl)CC(C=O)OC1=O + hydrogen chloride, Cl", "type": "chlorination of a saturated carbon", "delta_h_ev": -1.413, "delta_g_ev": -1.399}
{"reaction": "CN(C)C1CC(C=O)OC1=O + methane, C → formaldehyde, C=O + CC1CC(N(C)C)C(=O)O1", "type": "exchange of groups with methane", "delta_h_ev": 0.321, "delta_g_ev": 0.242}
{"reaction": "CN(C)C1CC(C=O)OC1=O + hydroxylamine, NO → CN(C)C1CC(C=NO)OC1=O + water, O", "type": "oxime formation", "delta_h_ev": -0.546, "delta_g_ev": -0.510}
{"reaction": "CN(C)C1CC(C=O)OC1=O + methylamine, CN → CN=CC1CC(N(C)C)C(=O)O1 + water, O", "type": "imine formation with methylamine", "delta_h_ev": -0.229, "delta_g_ev": -0.209}
{"reaction": "CN(C)C1CC(CN)C(=O)O1 + chlorine, ClCl → CN(C)C1CC(C(N)Cl)C(=O)O1 + hydrogen chloride, Cl", "type": "chlorination of a saturated carbon", "delta_h_ev": -1.372, "delta_g_ev": -1.324}
{"reaction": "CN(C)C1CC(CN)C(=O)O1 + chlorine, ClCl → CN(C)C1OC(=O)C(CN)C1Cl + hydrogen chloride, Cl", "type": "chlorination of a saturated carbon", "delta_h_ev": -1.191, "delta_g_ev": -1.174}
{"reaction": "CN(C)C1CC(CN)C(=O)O1 + methane, C → CC1CC(N(C)C)OC1=O + methylamine, CN", "type": "exchange of groups with methane", "delta_h_ev": 0.273, "delta_g_ev": 0.186}
{"reaction": "CN(C)C1CC(CN)OC1=O + chlorine, ClCl → CN(C)C1C(=O)OC(CN)C1Cl + hydrogen chloride, Cl", "type": "chlorination of a saturated carbon", "delta_h_ev": -1.278, "delta_g_ev": -1.254}
{"reaction": "CN(C)C1CC(CN)OC1=O + methane, C → CC1CC(N(C)C)C(=O)O1 + methylamine, CN", "type": "exchange of groups with methane", "delta_h_ev": 0.236, "delta_g_ev": 0.138}
{"reaction": "CN(C)C1CC(CN)OC1=O + chlorine, ClCl → CN(CCl)C1CC(CN)OC1=O + hydrogen chloride, Cl", "type": "chlorination of a saturated carbon", "delta_h_ev": -1.468, "delta_g_ev": -1.443}
{"reaction": "CN(C)C1CC(CO)C(=O)O1 → C=C1CC(N(C)C)OC1=O + water, O", "type": "loss of water", "delta_h_ev": 0.408, "delta_g_ev": -0.098}
{"reaction": "CN(C)C1CC(CO)C(=O)O1 + methane, C → CC1CC(N(C)C)OC1=O + methanol, CO", "type": "exchange of groups with methane", "delta_h_ev": 0.333, "delta_g_ev": 0.223}
{"reaction": "CN(C)C1CC(CO)C(=O)O1 + chlorine, ClCl → CN(C)C1CC(C(O)Cl)C(=O)O1 + hydrogen chloride, Cl", "type": "chlorination of a saturated carbon", "delta_h_ev": -1.387, "delta_g_ev": -1.375}
{"reaction": "CN(C)C1CC(CO)C(=O)O1 + chlorine, ClCl → CN(C)C1CC(Cl)(CO)C(=O)O1 + hydrogen chloride, Cl", "type": "chlorination of a saturated carbon", "delta_h_ev": -1.250, "delta_g_ev": -1.242}
{"reaction": "CN(C)C1CC(CO)C(=O)O1 → CN(C)C1CC(C=O)C(=O)O1 + hydrogen, [H][H]", "type": "loss of hydrogen from the alcohol", "delta_h_ev": 0.870, "delta_g_ev": 0.467}
{"reaction": "CN(C)C1CC(CO)OC1=O + chlorine, ClCl → CN(C)C1CC(C(O)Cl)OC1=O + hydrogen chloride, Cl", "type": "chlorination of a saturated carbon", "delta_h_ev": -1.374, "delta_g_ev": -1.342}
{"reaction": "CN(C)C1CC(CO)OC1=O → C=C1CC(N(C)C)C(=O)O1 + water, O", "type": "loss of water", "delta_h_ev": 0.346, "delta_g_ev": -0.148}
{"reaction": "CN(C)C1CC(CO)OC1=O → CN(C)C1CC(C=O)OC1=O + hydrogen, [H][H]", "type": "loss of hydrogen from the alcohol", "delta_h_ev": 0.888, "delta_g_ev": 0.528}
{"reaction": "CN(C)C1CC(CO)OC1=O + methane, C → CC1CC(N(C)C)C(=O)O1 + methanol, CO", "type": "exchange of groups with methane", "delta_h_ev": 0.271, "delta_g_ev": 0.172}
{"reaction": "CN(C)C1CC(CO)OC1=O + chlorine, ClCl → CN(C)C1CC(Cl)(CO)OC1=O + hydrogen chloride, Cl", "type": "chlorination of a saturated carbon", "delta_h_ev": -1.432, "delta_g_ev": -1.398}
{"reaction": "CN(C)C1CC(Cl)C(=O)O1 + water, O → CN(C)C1CC(O)C(=O)O1 + hydrogen chloride, Cl", "type": "exchange of chlorine for hydroxyl", "delta_h_ev": 0.060, "delta_g_ev": 0.083}
{"reaction": "CN(C)C1CC(Cl)C(=O)O1 → CN(C)C1C=CC(=O)O1 + hydrogen chloride, Cl", "type": "loss of hydrogen chloride", "delta_h_ev": 0.343, "delta_g_ev": -0.110}
{"reaction": "CN(C)C1CC(Cl)C(=O)O1 + chlorine, ClCl → CN(C)C1CC(Cl)(Cl)C(=O)O1 + hydrogen chloride, Cl", "type": "chlorination of a saturated carbon", "delta_h_ev": -1.093, "delta_g_ev": -1.062}
{"reaction": "CN(C)C1CC(Cl)C(=O)O1 + chlorine, ClCl → CN(C)C1OC(=O)C(Cl)C1Cl + hydrogen chloride, Cl", "type": "chlorination of a saturated carbon", "delta_h_ev": -1.144, "delta_g_ev": -1.123}
{"reaction": "CN(C)C1CC(F)C(=O)O1 + chlorine, ClCl → CN(C)C1(Cl)CC(F)C(=O)O1 + hydrogen chloride, Cl", "type": "chlorination of a saturated carbon", "delta_h_ev": -1.448, "delta_g_ev": -1.420}
{"reaction": "CN(C)C1CC(F)C(=O)O1 + chlorine, ClCl → CN(C)C1OC(=O)C(F)C1Cl + hydrogen chloride, Cl", "type": "chlorination of a saturated carbon", "delta_h_ev": -1.070, "delta_g_ev": -1.039}
{"reaction": "CN(C)C1CC(O)OC1=O + chlorine, ClCl → CN(C)C1C(=O)OC(O)C1Cl + hydrogen chloride, Cl", "type": "chlorination of a saturated carbon", "delta_h_ev": -1.077, "delta_g_ev": -1.086}
{"reaction": "CN(C)C1CC(O)OC1=O + chlorine, ClCl → CN(C)C1CC(O)(Cl)OC1=O + hydrogen chloride, Cl", "type": "chlorination of a saturated carbon", "delta_h_ev": -1.333, "delta_g_ev": -1.334}
{"reaction": "CN(C)C1CC(O)OC1=O → CN(C)C1C=COC1=O + water, O", "type": "loss of water", "delta_h_ev": 0.801, "delta_g_ev": 0.278}
{"reaction": "CN(C)C1CC(O)OC1=O → CN(C)C1CC(=O)OC1=O + hydrogen, [H][H]", "type": "loss of hydrogen from the alcohol", "delta_h_ev": 0.446, "delta_g_ev": 0.043}
{"reaction": "CN(C)C1CC(S(C)(=O)=O)C(=O)O1 + chlorine, ClCl → CN(C)C1CC(S(=O)(=O)CCl)C(=O)O1 + hydrogen chloride, Cl", "type": "chlorination of a saturated carbon", "delta_h_ev": -0.976, "delta_g_ev": -0.924}
{"reaction": "CN(C)C1CC(S(C)(=O)=O)C(=O)O1 + chlorine, ClCl → CN(C)C1OC(=O)C(S(C)(=O)=O)C1Cl + hydrogen chloride, Cl", "type": "chlorination of a saturated carbon", "delta_h_ev": -1.105, "delta_g_ev": -1.071}